# Enthalpies of homolysis of CCOc1c[nH]cc1C (calculated, isolated molecules, 298.15 K, some bonds left out, ±0.5 kcal/mol)

{"bond": "C-O", "radicals_formed": "[CH2]C + Cc1c[nH]cc1[O]", "enthalpy_of_homolysis_kcal_per_mol": 58.7}
{"bond": "C-C", "radicals_formed": "[CH3] + [CH2]Oc1c[nH]cc1C", "enthalpy_of_homolysis_kcal_per_mol": 88.5}
{"bond": "N-H", "radicals_formed": "CCOC1=C[N]C=C1C + [H]", "enthalpy_of_homolysis_kcal_per_mol": 89.4}
{"bond": "C-H", "radicals_formed": "[CH2]c1c[nH]cc1OCC + [H]", "enthalpy_of_homolysis_kcal_per_mol": 90.0}
{"bond": "C-H", "radicals_formed": "C[CH]Oc1c[nH]cc1C + [H]", "enthalpy_of_homolysis_kcal_per_mol": 96.0}
{"bond": "C-H", "radicals_formed": "[CH2]COc1c[nH]cc1C + [H]", "enthalpy_of_homolysis_kcal_per_mol": 102.6}
{"bond": "C-O", "radicals_formed": "CC[O] + Cc1[c]c[nH]c1", "enthalpy_of_homolysis_kcal_per_mol": 104.7}
{"bond": "C-C", "radicals_formed": "CCOc1[c]c[nH]c1 + [CH3]", "enthalpy_of_homolysis_kcal_per_mol": 110.8}
{"bond": "C-H", "radicals_formed": "CCOc1[c][nH]cc1C + [H]", "enthalpy_of_homolysis_kcal_per_mol": 117.7}